## Conformers, computed (isolated molecules, atoms numbered as in the SMILES, hydrogens last, from a machine-learned potential, ±0.1 kcal/mol)

### COC(=O)[C@@H](O)[C@@]1([C@@H](C)CO)CS[C@@H](O)[C@H]1CCc1cncnn1

conformer  shape                                                                                                                                                      energy above the lowest (kcal/mol)
1          C1-O2-C3-O4 -7°; O2-C3-C5-O6 138°; C3-C5-O6-H29 29°; C3-C5-C7-C8 -174°; C5-C7-C8-C9 171°; hydrogen bond O6-H···O4 2.13 Å                                   0.00
2          C1-O2-C3-O4 6°; O2-C3-C5-O6 -5°; C3-C5-O6-H29 -37°; C3-C5-C7-C8 70°; C5-C7-C8-C9 72°; hydrogen bond O15-H···O6 1.86 Å                                      1.08
3          C1-O2-C3-O4 -2°; O2-C3-C5-O6 171°; C3-C5-O6-H29 4°; C3-C5-C7-C8 -60°; C5-C7-C8-C9 75°; hydrogen bond O6-H···O4 1.96 Å                                      1.24
4          C1-O2-C3-O4 0°; O2-C3-C5-O6 -15°; C3-C5-O6-H29 76°; C3-C5-C7-C8 -49°; C5-C7-C8-C9 145°; hydrogen bond O6-H···O11 1.79 Å; hydrogen bond O15-H···N24 2.05 Å  1.85
5          C1-O2-C3-O4 0°; O2-C3-C5-O6 116°; C3-C5-O6-H29 61°; C3-C5-C7-C8 -62°; C5-C7-C8-C9 -173°; hydrogen bond O6-H···O11 1.70 Å; hydrogen bond O11-H···O4 1.89 Å  3.43

### COC(=O)[C@@H](O)[C@@]1(CCn2ncnc2Br)OCC[C@H]1[Si](C)(C)C

conformer  shape                                                                                                                     energy above the lowest (kcal/mol)
1          C1-O2-C3-O4 -5°; O2-C3-C5-O6 147°; C3-C5-O6-H28 27°; C3-C5-C7-C8 -75°; C5-C7-C8-C9 159°; hydrogen bond O6-H···O4 2.16 Å   0.00
2          C1-O2-C3-O4 -5°; O2-C3-C5-O6 145°; C3-C5-O6-H28 29°; C3-C5-C7-C8 -76°; C5-C7-C8-C9 161°; hydrogen bond O6-H···O4 2.18 Å   0.00
3          C1-O2-C3-O4 -5°; O2-C3-C5-O6 160°; C3-C5-O6-H28 10°; C3-C5-C7-C8 -79°; C5-C7-C8-C9 65°; hydrogen bond O6-H···O4 2.00 Å    0.88
4          C1-O2-C3-O4 3°; O2-C3-C5-O6 178°; C3-C5-O6-H28 -6°; C3-C5-C7-C8 57°; C5-C7-C8-C9 65°; hydrogen bond O6-H···O4 1.99 Å      2.40
5          C1-O2-C3-O4 -1°; O2-C3-C5-O6 -37°; C3-C5-O6-H28 76°; C3-C5-C7-C8 171°; C5-C7-C8-C9 169°; hydrogen bond O6-H···O16 2.17 Å  2.96

### COC(=O)[C@@H](O)[C@H]1CC[C@@](N)(OC)C1

conformer  shape                                                                                                                         energy above the lowest (kcal/mol)
1          C1-O2-C3-O4 -1°; O2-C3-C5-O6 176°; C3-C5-O6-H19 3°; C3-C5-C7-C8 -175°; C9-C10-N11-H25 60°; hydrogen bond O6-H···O4 2.04 Å     0.00
2          C1-O2-C3-O4 0°; O2-C3-C5-O6 175°; C3-C5-O6-H19 3°; C3-C5-C7-C8 -176°; C9-C10-N11-H25 -172°; hydrogen bond O6-H···O4 2.05 Å    0.06
3          C1-O2-C3-O4 -1°; O2-C3-C5-O6 155°; C3-C5-O6-H19 91°; C3-C5-C7-C8 -180°; C9-C10-N11-H25 -49°; hydrogen bond O6-H···O12 1.90 Å  1.27
4          C1-O2-C3-O4 -3°; O2-C3-C5-O6 163°; C3-C5-O6-H19 15°; C3-C5-C7-C8 -53°; C9-C10-N11-H25 -172°; hydrogen bond O6-H···O4 2.06 Å   1.50
5          C1-O2-C3-O4 -1°; O2-C3-C5-O6 164°; C3-C5-O6-H19 15°; C3-C5-C7-C8 70°; C9-C10-N11-H25 60°; hydrogen bond O6-H···O4 2.05 Å      1.63

### COC(=O)[C@@H](O)[C@H]1CN[C@H](/C(=C\n2ccnc2)OC(F)(F)F)NC1

conformer  shape                                                                                                                                                                  energy above the lowest (kcal/mol)
1          C1-O2-C3-O4 0°; O2-C3-C5-O6 178°; C3-C5-O6-H29 -1°; C3-C5-C7-C8 179°; N9-C10-C11-C12 92°; C5 on C7 equatorial; C11 on C10 equatorial; hydrogen bond O6-H···O4 2.04 Å   0.00
2          C1-O2-C3-O4 0°; O2-C3-C5-O6 179°; C3-C5-O6-H29 -2°; C3-C5-C7-C8 180°; N9-C10-C11-C12 131°; C5 on C7 equatorial; C11 on C10 equatorial; hydrogen bond O6-H···O4 2.04 Å  0.18
3          C1-O2-C3-O4 1°; O2-C3-C5-O6 179°; C3-C5-O6-H29 -1°; C3-C5-C7-C8 179°; N9-C10-C11-C12 100°; C5 on C7 equatorial; C11 on C10 equatorial; hydrogen bond O6-H···O4 2.04 Å  0.41
4          C1-O2-C3-O4 -2°; O2-C3-C5-O6 173°; C3-C5-O6-H29 2°; C3-C5-C7-C8 -47°; N9-C10-C11-C12 94°; C5 on C7 equatorial; C11 on C10 equatorial; hydrogen bond O6-H···O4 2.03 Å   0.83
5          C1-O2-C3-O4 -2°; O2-C3-C5-O6 154°; C3-C5-O6-H29 25°; C3-C5-C7-C8 60°; N9-C10-C11-C12 87°; C5 on C7 equatorial; C11 on C10 equatorial; hydrogen bond O6-H···O4 2.13 Å   1.58

### COC(=O)[C@@H](O)[C@@H]1N[C@H]2C[C@H](C(=O)OC)[C@]2(/C=N/O)[C@H]1O

conformer  shape                                                                                                                                                           energy above the lowest (kcal/mol)
1          C1-O2-C3-O4 -1°; O2-C3-C5-O6 172°; C3-C5-O6-H26 2°; C3-C5-C7-N8 -62°; C10-C11-C12-O13 2°; hydrogen bond O6-H···O4 2.05 Å; hydrogen bond O21-H···N18 1.96 Å      0.00
2          C1-O2-C3-O4 -8°; O2-C3-C5-O6 150°; C3-C5-O6-H26 31°; C3-C5-C7-N8 -178°; C10-C11-C12-O13 -13°; hydrogen bond O6-H···O4 2.19 Å; hydrogen bond O21-H···N18 1.94 Å  0.36
3          C1-O2-C3-O4 -1°; O2-C3-C5-O6 -178°; C3-C5-O6-H26 3°; C3-C5-C7-N8 -54°; C10-C11-C12-O13 20°; hydrogen bond O6-H···O4 2.03 Å                                      0.86
4          C1-O2-C3-O4 -1°; O2-C3-C5-O6 172°; C3-C5-O6-H26 1°; C3-C5-C7-N8 -63°; C10-C11-C12-O13 177°; hydrogen bond O6-H···O4 2.04 Å; hydrogen bond O21-H···N18 1.96 Å    1.81
5          C1-O2-C3-O4 -5°; O2-C3-C5-O6 153°; C3-C5-O6-H26 29°; C3-C5-C7-N8 -175°; C10-C11-C12-O13 11°; hydrogen bond O6-H···O4 2.16 Å                                     1.90

### COC(=O)[C@@H](O)C[C@]12CCCC[C@H]1CN(C(F)(F)F)CC2

conformer  shape                                                                                                                    energy above the lowest (kcal/mol)
1          C1-O2-C3-O4 0°; O2-C3-C5-O6 176°; C3-C5-O6-H26 -1°; C3-C5-C7-C8 178°; C5-C7-C8-C9 -41°; hydrogen bond O6-H···O4 2.03 Å   0.00
2          C1-O2-C3-O4 -1°; O2-C3-C5-O6 173°; C3-C5-O6-H26 4°; C3-C5-C7-C8 165°; C5-C7-C8-C9 57°; hydrogen bond O6-H···O4 2.02 Å    0.26
3          C1-O2-C3-O4 -1°; O2-C3-C5-O6 172°; C3-C5-O6-H26 5°; C3-C5-C7-C8 176°; C5-C7-C8-C9 78°; hydrogen bond O6-H···O4 2.03 Å    0.70
4          C1-O2-C3-O4 -2°; O2-C3-C5-O6 170°; C3-C5-O6-H26 9°; C3-C5-C7-C8 153°; C5-C7-C8-C9 59°; hydrogen bond O6-H···O4 2.05 Å    0.76
5          C1-O2-C3-O4 -1°; O2-C3-C5-O6 176°; C3-C5-O6-H26 -7°; C3-C5-C7-C8 -79°; C5-C7-C8-C9 -79°; hydrogen bond O6-H···O4 2.05 Å  0.82